## Binding of pairs of molecules, calculated (gas phase, best geometry found, against the relaxed molecules far apart, ±0.1 kcal/mol)

pair	energy gained on contact (kcal/mol)	closest contact
S/C=C/CBr with C=C (ethylene)	3.2	H···H 2.69 Å
CN(C)[C@@H](F)Cl with Cc1ccccc1 (toluene)	3.5	H···C 2.67 Å
ClC1=CCC1 with COC (dimethyl ether)	3.5	H···O 2.32 Å
CSC (dimethyl sulfide) with COC (dimethyl ether)	3.8	H···H 2.56 Å
CSCC(=O)O with c1ccsc1 (thiophene)	5.0	H···C 2.34 Å
C[Si](C)(C)CP with OC=O	5.9	P···H 2.37 Å
C[C@@H](CO)CF with CO (methanol)	6.8	O···H 1.88 Å
O=C=CC(F)F with CNC(C)=O (N-methylacetamide)	7.6	H···O 2.21 Å
N/N=C/CF with CNC(C)=O (N-methylacetamide)	9.2	H···O 2.09 Å
CN (methylamine) with Cl (hydrogen chloride)	10.0	N···H 1.65 Å
CC(=O)O (acetic acid) with CC(=O)O (acetic acid)	16.7	H···O 1.67 Å
NC(N)=[NH2+] (guanidinium) with CS(C)(=O)=O (dimethyl sulfone)	27.2	H···O 1.85 Å